Conformers, calculated (gas phase, atoms numbered as in the SMILES, hydrogens last, ±0.004 eV):

**C#C[C@]1(S[C@@H]2CCCCCSC2)CCCCNC1**

{"conformer": "1", "shape": "C2-C3-S4-C5 51°; C3-S4-C5-C6 -112°", "relative_energy_ev": 0.000}
{"conformer": "2", "shape": "C2-C3-S4-C5 48°; C3-S4-C5-C6 -96°", "relative_energy_ev": 0.041}
{"conformer": "3", "shape": "C2-C3-S4-C5 -62°; C3-S4-C5-C6 -96°", "relative_energy_ev": 0.053}
{"conformer": "4", "shape": "C2-C3-S4-C5 -77°; C3-S4-C5-C6 -161°", "relative_energy_ev": 0.074}
{"conformer": "5", "shape": "C2-C3-S4-C5 31°; C3-S4-C5-C6 -170°", "relative_energy_ev": 0.086}

**C#C[C@]1(SCF)CCc2nnn(P(C)C)c2O1**

{"conformer": "1", "shape": "C2-C3-S4-C5 65°; C3-S4-C5-F6 86°; N11-N12-P13-C14 58°", "relative_energy_ev": 0.000}
{"conformer": "2", "shape": "C2-C3-S4-C5 54°; C3-S4-C5-F6 -90°; N11-N12-P13-C14 -57°", "relative_energy_ev": 0.050}
{"conformer": "3", "shape": "C2-C3-S4-C5 47°; C3-S4-C5-F6 80°; N11-N12-P13-C14 -128°", "relative_energy_ev": 0.052}
{"conformer": "4", "shape": "C2-C3-S4-C5 56°; C3-S4-C5-F6 -90°; N11-N12-P13-C14 -49°", "relative_energy_ev": 0.071}
{"conformer": "5", "shape": "C2-C3-S4-C5 -60°; C3-S4-C5-F6 -79°; N11-N12-P13-C14 -48°", "relative_energy_ev": 0.085}

**C#C[C@]1(SCc2ocnc2N)COC[C@]1(CCO)S(N)(=O)=O**

{"conformer": "1", "shape": "C2-C3-S4-C5 -60°; C3-S4-C5-C6 154°; S4-C5-C6-O7 110°; N9-C10-N11-H27 -21°; C14-C15-C16-C17 177°; hydrogen bond N20-H···O18 1.87 Å", "relative_energy_ev": 0.000}
{"conformer": "2", "shape": "C2-C3-S4-C5 -157°; C3-S4-C5-C6 -81°; S4-C5-C6-O7 -59°; N9-C10-N11-H27 145°; C14-C15-C16-C17 173°; hydrogen bond N11-H···O13 2.12 Å", "relative_energy_ev": 0.042}
{"conformer": "3", "shape": "C2-C3-S4-C5 -58°; C3-S4-C5-C6 -126°; S4-C5-C6-O7 -124°; N9-C10-N11-H27 148°; C14-C15-C16-C17 -176°; hydrogen bond N11-H···O13 2.19 Å; hydrogen bond O18-H···O22 1.98 Å; hydrogen bond N20-H···O18 2.19 Å", "relative_energy_ev": 0.050}
{"conformer": "4", "shape": "C2-C3-S4-C5 -156°; C3-S4-C5-C6 -86°; S4-C5-C6-O7 -62°; N9-C10-N11-H27 -41°; C14-C15-C16-C17 174°", "relative_energy_ev": 0.069}
{"conformer": "5", "shape": "C2-C3-S4-C5 -58°; C3-S4-C5-C6 -178°; S4-C5-C6-O7 -102°; N9-C10-N11-H27 15°; C14-C15-C16-C17 -170°; hydrogen bond O18-H···O21 2.03 Å; hydrogen bond N20-H···O18 2.05 Å", "relative_energy_ev": 0.211}

**C#C[C@]1(SCc2ocnc2N)COC[C@@]1(CCO)S(N)(=O)=O**

{"conformer": "1", "shape": "C2-C3-S4-C5 -147°; C3-S4-C5-C6 56°; S4-C5-C6-O7 63°; N9-C10-N11-H27 -21°; C14-C15-C16-C17 65°; hydrogen bond N11-H···O22 2.17 Å; hydrogen bond O18-H···O21 2.00 Å; hydrogen bond N20-H···O18 2.11 Å", "relative_energy_ev": 0.000}
{"conformer": "2", "shape": "C2-C3-S4-C5 53°; C3-S4-C5-C6 -70°; S4-C5-C6-O7 -66°; N9-C10-N11-H27 -175°; C14-C15-C16-C17 169°; hydrogen bond N11-H···O22 2.15 Å; hydrogen bond O18-H···O22 2.14 Å; hydrogen bond N20-H···O18 2.01 Å", "relative_energy_ev": 0.079}
{"conformer": "3", "shape": "C2-C3-S4-C5 -61°; C3-S4-C5-C6 166°; S4-C5-C6-O7 105°; N9-C10-N11-H27 -19°; C14-C15-C16-C17 74°; hydrogen bond O18-H···O22 2.10 Å", "relative_energy_ev": 0.106}
{"conformer": "4", "shape": "C2-C3-S4-C5 -35°; C3-S4-C5-C6 89°; S4-C5-C6-O7 -156°; N9-C10-N11-H27 -158°; C14-C15-C16-C17 37°", "relative_energy_ev": 0.150}
{"conformer": "5", "shape": "C2-C3-S4-C5 41°; C3-S4-C5-C6 168°; S4-C5-C6-O7 92°; N9-C10-N11-H27 151°; C14-C15-C16-C17 57°", "relative_energy_ev": 0.158}

**C#C[C@]1([N+](=O)[O-])[C@H](C(F)F)SO[C@H]1[C@@H](C)[C@@H]1CCC[C@@H](Cl)[C@@H]1Cl**

{"conformer": "1", "shape": "C2-C3-N4-O5 38°; C3-C7-C8-F9 -58°; O12-C13-C14-C15 -179°; C13-C14-C16-C17 -142°; C14 on C16 equatorial; Cl21 on C20 axial; Cl23 on C22 axial", "relative_energy_ev": 0.000}
{"conformer": "2", "shape": "C2-C3-N4-O5 -152°; C3-C7-C8-F9 75°; O12-C13-C14-C15 -93°; C13-C14-C16-C17 -94°; C14 on C16 equatorial; Cl21 on C20 axial; Cl23 on C22 axial", "relative_energy_ev": 0.041}
{"conformer": "3", "shape": "C2-C3-N4-O5 -156°; C3-C7-C8-F9 76°; O12-C13-C14-C15 56°; C13-C14-C16-C17 174°; C14 on C16 equatorial; Cl21 on C20 axial; Cl23 on C22 axial", "relative_energy_ev": 0.074}
{"conformer": "4", "shape": "C2-C3-N4-O5 16°; C3-C7-C8-F9 73°; O12-C13-C14-C15 -173°; C13-C14-C16-C17 -59°", "relative_energy_ev": 0.228}

**C#C[C@]1([N+](=O)[O-])[C@H](C(F)F)SO[C@@H]1[C@H](C)[C@H]1CCC[C@@H](Cl)[C@H]1Cl**

{"conformer": "1", "shape": "C2-C3-N4-O5 14°; C3-C7-C8-F9 64°; O12-C13-C14-C15 145°; C13-C14-C16-C17 154°; C14 on C16 equatorial; Cl21 on C20 equatorial; Cl23 on C22 axial", "relative_energy_ev": 0.000}
{"conformer": "2", "shape": "C2-C3-N4-O5 -9°; C3-C7-C8-F9 169°; O12-C13-C14-C15 -174°; C13-C14-C16-C17 90°; C14 on C16 equatorial; Cl21 on C20 equatorial; Cl23 on C22 axial", "relative_energy_ev": 0.072}
{"conformer": "3", "shape": "C2-C3-N4-O5 177°; C3-C7-C8-F9 171°; O12-C13-C14-C15 -178°; C13-C14-C16-C17 -64°; C14 on C16 equatorial; Cl21 on C20 equatorial; Cl23 on C22 axial", "relative_energy_ev": 0.128}
{"conformer": "4", "shape": "C2-C3-N4-O5 70°; C3-C7-C8-F9 -175°; O12-C13-C14-C15 -177°; C13-C14-C16-C17 92°; C14 on C16 equatorial; Cl21 on C20 equatorial; Cl23 on C22 axial", "relative_energy_ev": 0.170}
{"conformer": "5", "shape": "C2-C3-N4-O5 -108°; C3-C7-C8-F9 -59°; O12-C13-C14-C15 -165°; C13-C14-C16-C17 176°; C14 on C16 equatorial; Cl21 on C20 equatorial; Cl23 on C22 axial", "relative_energy_ev": 0.252}